# Conformers, calculated (isolated molecules, atoms numbered as in the SMILES, hydrogens last, machine-learned potential, ±0.4 kJ/mol)

## NC[C@]1(O)CO[C@H]2CCC[C@@](CO)(NO)[C@@]21O

conformer	shape	energy above the lowest (kJ/mol)
1	H18-N1-C2-C3 -179°; N1-C2-C3-O4 -39°; C2-C3-O4-H22 -177°; C10-C11-C12-O13 68°; C11-C12-O13-H34 83°; O6 on C7 equatorial; C12 on C11 axial; N14 on C11 equatorial; O17 on C16 axial; C3 on C16 equatorial; hydrogen bond O4-H···O17 2.16 Å; hydrogen bond O13-H···O15 2.30 Å; hydrogen bond O15-H···O4 2.12 Å	0.00
2	H18-N1-C2-C3 -54°; N1-C2-C3-O4 -179°; C2-C3-O4-H22 178°; C10-C11-C12-O13 -66°; C11-C12-O13-H34 -81°; O6 on C7 equatorial; C12 on C11 axial; N14 on C11 equatorial; O17 on C16 axial; C3 on C16 equatorial; hydrogen bond O4-H···O17 2.11 Å; hydrogen bond O13-H···N1 1.91 Å	4.88
3	H18-N1-C2-C3 -73°; N1-C2-C3-O4 174°; C2-C3-O4-H22 138°; C10-C11-C12-O13 -68°; C11-C12-O13-H34 -89°; O6 on C7 equatorial; C12 on C11 axial; N14 on C11 equatorial; O17 on C16 axial; C3 on C16 equatorial; hydrogen bond O4-H···O17 1.94 Å; hydrogen bond O13-H···N1 1.86 Å; hydrogen bond O17-H···O6 2.15 Å	5.59
4	H18-N1-C2-C3 171°; N1-C2-C3-O4 -53°; C2-C3-O4-H22 161°; C10-C11-C12-O13 57°; C11-C12-O13-H34 169°; O6 on C7 equatorial; C12 on C11 axial; N14 on C11 equatorial; O17 on C16 axial; C3 on C16 equatorial; hydrogen bond O4-H···O17 1.89 Å; hydrogen bond N14-H···N1 2.24 Å; hydrogen bond O15-H···O13 1.97 Å	6.50
5	H18-N1-C2-C3 -64°; N1-C2-C3-O4 65°; C2-C3-O4-H22 150°; C10-C11-C12-O13 -71°; C11-C12-O13-H34 168°; O6 on C7 equatorial; C12 on C11 axial; N14 on C11 equatorial; O17 on C16 axial; C3 on C16 equatorial; hydrogen bond O4-H···O17 1.93 Å; hydrogen bond O17-H···O6 2.12 Å	19.82

## C#CCC/C(C=O)=N\O

conformer	shape	energy above the lowest (kJ/mol)
1	C2-C3-C4-C5 -179°; C3-C4-C5-C6 -95°; C4-C5-C6-O7 1°; C5-N8-O9-H16 179°	0.00
2	C2-C3-C4-C5 58°; C3-C4-C5-C6 -107°; C4-C5-C6-O7 -5°; C5-N8-O9-H16 179°	0.36
3	C2-C3-C4-C5 -59°; C3-C4-C5-C6 -70°; C4-C5-C6-O7 -2°; C5-N8-O9-H16 -179°	1.23

16
C#CCC/C(C=O)=N\O conformer 1, 0.00 kJ/mol
C 2.5653 -2.4541 0.1312
C 1.5097 -1.8744 0.0917
C 0.2476 -1.1427 0.0412
C 0.4753 0.3654 -0.1524
C -0.8266 1.0930 -0.1830
C -1.4932 1.4016 -1.4697
O -1.0318 1.0720 -2.5378
N -1.5119 1.4769 0.8331
O -0.8922 1.1467 2.0266
H 3.4899 -2.9737 0.1652
H -0.3593 -1.5260 -0.7799
H -0.3060 -1.3098 0.9651
H 0.9879 0.5341 -1.0969
H 1.0875 0.7476 0.6613
H -2.4454 1.9446 -1.3803
H -1.4968 1.4988 2.6848

16
C#CCC/C(C=O)=N\O conformer 2, 0.36 kJ/mol
C 0.7591 1.9695 -1.8486
C -0.0662 1.5986 -1.0530
C -1.0455 1.1018 -0.0891
C -1.0343 -0.4323 0.0091
C 0.3082 -0.9567 0.3992
C 1.1742 -1.6520 -0.5844
O 0.8168 -1.9082 -1.7096
N 0.8450 -0.8881 1.5631
O 0.0127 -0.2577 2.4765
H 1.4805 2.3007 -2.5531
H -0.8382 1.5309 0.8901
H -2.0425 1.4286 -0.3837
H -1.2929 -0.8655 -0.9550
H -1.7676 -0.7439 0.7519
H 2.1671 -1.9308 -0.2022
H 0.5238 -0.2950 3.2888

16
C#CCC/C(C=O)=N\O conformer 3, 1.23 kJ/mol
C 1.7576 -0.5879 -2.0411
C 1.6171 -0.4852 -0.8488
C 1.4096 -0.3494 0.5909
C -0.0598 -0.5528 0.9958
C -0.9557 0.4338 0.3224
C -0.9072 1.8608 0.7131
O -0.1899 2.2702 1.5980
N -1.8141 0.2108 -0.6058
O -1.8771 -1.1204 -0.9684
H 1.8928 -0.6786 -3.0898
H 2.0227 -1.0819 1.1154
H 1.7392 0.6378 0.9130
H -0.3814 -1.5613 0.7546
H -0.1383 -0.4004 2.0722
H -1.5744 2.5217 0.1410
H -2.5411 -1.1170 -1.6624

## FCCSCC1CC1

conformer	shape	energy above the lowest (kJ/mol)
1	F1-C2-C3-S4 -69°; C2-C3-S4-C5 77°; C3-S4-C5-C6 64°; S4-C5-C6-C7 -164°	0.00
2	F1-C2-C3-S4 -180°; C2-C3-S4-C5 94°; C3-S4-C5-C6 -67°; S4-C5-C6-C7 94°	1.47
3	F1-C2-C3-S4 179°; C2-C3-S4-C5 -79°; C3-S4-C5-C6 -173°; S4-C5-C6-C7 -151°	2.90
4	F1-C2-C3-S4 70°; C2-C3-S4-C5 -70°; C3-S4-C5-C6 -55°; S4-C5-C6-C7 -145°	3.13
5	F1-C2-C3-S4 179°; C2-C3-S4-C5 -80°; C3-S4-C5-C6 -73°; S4-C5-C6-C7 -150°	3.54

19
FCCSCC1CC1 conformer 1, 0.00 kJ/mol
F 1.7399 -0.6259 -1.3098
C 1.0531 -0.0479 -2.3732
C -0.2243 0.5921 -1.8907
S -1.4962 -0.5641 -1.3415
C -0.9015 -1.0679 0.2966
C -0.8469 0.0402 1.3077
C -0.0324 -0.1689 2.5545
C 0.4298 0.8090 1.5108
H 1.7157 0.6988 -2.8127
H 0.8495 -0.8360 -3.0960
H -0.0184 1.3199 -1.1078
H -0.6734 1.1252 -2.7301
H 0.0690 -1.5517 0.2008
H -1.6257 -1.8254 0.6006
H -1.7679 0.5958 1.4223
H -0.4200 0.2193 3.4834
H 0.5130 -1.0973 2.6396
H 1.2786 0.5229 0.9077
H 0.3580 1.8620 1.7378

19
FCCSCC1CC1 conformer 2, 1.47 kJ/mol
F -0.2612 -3.0759 -1.2642
C 0.6172 -2.1470 -0.7149
C 0.2540 -1.9167 0.7331
S 1.3570 -0.7168 1.5133
C 0.4373 0.8272 1.2920
C 0.2875 1.3107 -0.1222
C -0.9409 0.9570 -0.9125
C -0.7518 2.3594 -0.4055
H 1.6258 -2.5477 -0.8024
H 0.5387 -1.2294 -1.2930
H -0.7753 -1.5725 0.8227
H 0.3490 -2.8476 1.2894
H 1.0035 1.5494 1.8822
H -0.5432 0.7209 1.7606
H 1.2128 1.3863 -0.6773
H -0.8344 0.7840 -1.9725
H -1.6917 0.3487 -0.4285
H -1.3711 2.6790 0.4202
H -0.5132 3.1310 -1.1204

19
FCCSCC1CC1 conformer 3, 2.90 kJ/mol
F 1.6475 -0.4444 -3.8163
C 1.2778 0.1790 -2.6300
C -0.2247 0.1340 -2.4867
S -0.7673 0.9075 -0.9500
C -0.4060 -0.4304 0.2219
C -0.9421 -0.0567 1.5723
C -0.2612 -0.5983 2.7976
C -0.1293 0.8568 2.4427
H 1.7734 -0.3476 -1.8153
H 1.6337 1.2068 -2.6637
H -0.5838 -0.8941 -2.5269
H -0.6923 0.6879 -3.2989
H -0.8706 -1.3458 -0.1474
H 0.6713 -0.5885 0.2876
H -2.0163 0.0556 1.6232
H 0.6003 -1.2321 2.6483
H -0.8781 -0.8613 3.6425
H 0.8180 1.1934 2.0471
H -0.6505 1.5782 3.0520

19
FCCSCC1CC1 conformer 4, 3.13 kJ/mol
F -2.3657 -0.2888 0.8528
C -1.8060 -1.0339 1.8853
C -0.3473 -1.2955 1.6079
S 0.7327 0.1440 1.7213
C 0.2459 1.1213 0.2688
C 0.3186 0.3841 -1.0356
C 0.7265 1.1435 -2.2682
C 1.6588 0.1328 -1.6566
H -1.9363 -0.4697 2.8069
H -2.3615 -1.9710 1.9404
H 0.0271 -1.9803 2.3704
H -0.2261 -1.7845 0.6418
H 0.9646 1.9428 0.2691
H -0.7455 1.5386 0.4275
H -0.4383 -0.3738 -1.1797
H 0.2440 0.8934 -3.2003
H 0.9712 2.1891 -2.1494
H 2.5197 0.5039 -1.1198
H 1.8176 -0.7957 -2.1826

## O=C(N[C@H]1CCC[C@@H](CO)C1)c1ccccc1

conformer	shape	energy above the lowest (kJ/mol)
1	O1-C2-N3-C4 -5°; C2-N3-C4-C5 161°; C7-C8-C9-O10 -59°; C8-C9-O10-H29 -68°; O1-C2-C12-C13 23°; N3 on C4 equatorial; C9 on C8 equatorial	0.00
2	O1-C2-N3-C4 0°; C2-N3-C4-C5 154°; C7-C8-C9-O10 61°; C8-C9-O10-H29 178°; O1-C2-C12-C13 155°; N3 on C4 equatorial; C9 on C8 equatorial	1.22
3	O1-C2-N3-C4 2°; C2-N3-C4-C5 157°; C7-C8-C9-O10 61°; C8-C9-O10-H29 73°; O1-C2-C12-C13 -23°; N3 on C4 equatorial; C9 on C8 equatorial	1.39
4	O1-C2-N3-C4 -1°; C2-N3-C4-C5 156°; C7-C8-C9-O10 -63°; C8-C9-O10-H29 71°; O1-C2-C12-C13 153°; N3 on C4 equatorial; C9 on C8 equatorial	1.97
5	O1-C2-N3-C4 1°; C2-N3-C4-C5 -64°; C7-C8-C9-O10 -63°; C8-C9-O10-H29 178°; O1-C2-C12-C13 154°; N3 on C4 equatorial; C9 on C8 equatorial	7.59